Enthalpies of homolysis of CC(=O)Oc1ccc(C(=O)N=[N+]=[N-])cc1, computed (gas phase, 298.15 K, ±0.03 eV):

bond: radicals formed | enthalpy of homolysis (eV)
- C-O: C[C]=O + [N-]=[N+]=NC(=O)c1ccc([O])cc1 | 3.345
- C-N: CC(=O)Oc1ccc([C]=O)cc1 + [N]=[N+]=[N-] | 3.431
- C-C: [CH3] + [N-]=[N+]=NC(=O)c1ccc(O[C]=O)cc1 | 4.057
- C-H: [CH2]C(=O)Oc1ccc(C(=O)N=[N+]=[N-])cc1 + [H] | 4.271
- C-O: CC([O])=O + [N-]=[N+]=NC(=O)c1cc[c]cc1 | 4.346
- C-C: CC(=O)Oc1cc[c]cc1 + [N-]=[N+]=N[C]=O | 4.568
- C-H: CC(=O)Oc1c[c]c(C(=O)N=[N+]=[N-])cc1 + [H] | 4.932
- C-H: CC(=O)Oc1[c]cc(C(=O)N=[N+]=[N-])cc1 + [H] | 4.993